Bond strengths (computed, gas phase, 298.15 K, some bonds left out, ±0.02 eV)

NC(O)(C[SiH3])OC(F)(F)F

bond: radicals formed; bond dissociation enthalpy (eV)
- C-F: NC(O)(C[SiH3])O[C](F)F + fluorine atom ([F]); 5.497
- O-H: NC([O])(C[SiH3])OC(F)(F)F + hydrogen atom ([H]); 4.618
- N-H: [NH]C(O)(C[SiH3])OC(F)(F)F + hydrogen atom ([H]); 4.547
- C-O: NC([O])(O)C[SiH3] + F[C](F)F; 4.370
- C-O: N[C](O)C[SiH3] + [O]C(F)(F)F; 4.354
- C-H: NC(O)([CH][SiH3])OC(F)(F)F + hydrogen atom ([H]); 4.313
- C-O: N[C](C[SiH3])OC(F)(F)F + hydroxyl radical ([OH]); 4.265
- Si-H: NC(O)(C[SiH2])OC(F)(F)F + hydrogen atom ([H]); 4.020
- C-N: amino radical ([NH2]) + O[C](C[SiH3])OC(F)(F)F; 3.926
- C-Si: [CH2]C(N)(O)OC(F)(F)F + [SiH3]; 3.832
- C-C: N[C](O)OC(F)(F)F + [CH2][SiH3]; 3.679

NC(O)(Cc1ccccc1)C[N+](=O)[O-]

- C-H: NC(O)(Cc1cc[c]cc1)C[N+](=O)[O-] + hydrogen atom ([H]); 4.898
- C-H: NC(O)(Cc1c[c]ccc1)C[N+](=O)[O-] + hydrogen atom ([H]); 4.889
- C-H: NC(O)(Cc1[c]cccc1)C[N+](=O)[O-] + hydrogen atom ([H]); 4.875
- O-H: NC([O])(Cc1ccccc1)C[N+](=O)[O-] + hydrogen atom ([H]); 4.656
- C-C: [CH2]C(N)(O)C[N+](=O)[O-] + phenyl radical ([c]1ccccc1); 4.584
- N-H: [NH]C(O)(Cc1ccccc1)C[N+](=O)[O-] + hydrogen atom ([H]); 4.473
- C-H: NC(O)([CH][N+](=O)[O-])Cc1ccccc1 + hydrogen atom ([H]); 4.303
- C-O: N[C](Cc1ccccc1)C[N+](=O)[O-] + hydroxyl radical ([OH]); 4.032
- C-H: NC(O)([CH]c1ccccc1)C[N+](=O)[O-] + hydrogen atom ([H]); 3.985
- C-N: amino radical ([NH2]) + O=[N+]([O-])C[C](O)Cc1ccccc1; 3.778
- C-C: N[C](O)Cc1ccccc1 + [CH2][N+](=O)[O-]; 3.767
- C-C: N[C](O)C[N+](=O)[O-] + benzyl radical ([CH2]c1ccccc1); 3.201
- C-N: [CH2]C(N)(O)Cc1ccccc1 + O=[N+][O-]; 2.721

NC(O)(Cc1ccccc1)OC(F)(F)F

- C-F: NC(O)(Cc1ccccc1)O[C](F)F + fluorine atom ([F]); 5.520
- C-H: NC(O)(Cc1cc[c]cc1)OC(F)(F)F + hydrogen atom ([H]); 4.902
- C-H: NC(O)(Cc1[c]cccc1)OC(F)(F)F + hydrogen atom ([H]); 4.899
- C-H: NC(O)(Cc1c[c]ccc1)OC(F)(F)F + hydrogen atom ([H]); 4.894
- C-C: [CH2]C(N)(O)OC(F)(F)F + phenyl radical ([c]1ccccc1); 4.619
- O-H: NC([O])(Cc1ccccc1)OC(F)(F)F + hydrogen atom ([H]); 4.613
- N-H: [NH]C(O)(Cc1ccccc1)OC(F)(F)F + hydrogen atom ([H]); 4.610
- C-O: N[C](O)Cc1ccccc1 + [O]C(F)(F)F; 4.387
- C-O: NC([O])(O)Cc1ccccc1 + F[C](F)F; 4.379
- C-O: N[C](Cc1ccccc1)OC(F)(F)F + hydroxyl radical ([OH]); 4.309
- C-H: NC(O)([CH]c1ccccc1)OC(F)(F)F + hydrogen atom ([H]); 4.058
- C-N: amino radical ([NH2]) + O[C](Cc1ccccc1)OC(F)(F)F; 4.037
- C-C: N[C](O)OC(F)(F)F + benzyl radical ([CH2]c1ccccc1); 3.332

NC(O)(Cc1ccco1)C1CO1

- C-H: NC(O)(Cc1[c]cco1)C1CO1 + hydrogen atom ([H]); 5.206
- C-H: NC(O)(Cc1cc[c]o1)C1CO1 + hydrogen atom ([H]); 5.199
- C-H: NC(O)(Cc1c[c]co1)C1CO1 + hydrogen atom ([H]); 5.197
- C-C: [CH2]C(N)(O)C1CO1 + [c]1ccco1; 4.928
- O-H: NC([O])(Cc1ccco1)C1CO1 + hydrogen atom ([H]); 4.649
- C-H: NC(O)(Cc1ccco1)[C]1CO1 + hydrogen atom ([H]); 4.567
- C-H: NC(O)(Cc1ccco1)C1[CH]O1 + hydrogen atom ([H]); 4.552
- N-H: [NH]C(O)(Cc1ccco1)C1CO1 + hydrogen atom ([H]); 4.478
- C-C: N[C](O)Cc1ccco1 + [CH]1CO1; 4.059
- C-O: N[C](Cc1ccco1)C1CO1 + hydroxyl radical ([OH]); 4.043
- C-H: NC(O)([CH]c1ccco1)C1CO1 + hydrogen atom ([H]); 3.797
- C-N: amino radical ([NH2]) + O[C](Cc1ccco1)C1CO1; 3.771
- C-C: N[C](O)C1CO1 + [CH2]c1ccco1; 3.075

NC(O)(Cl)COc1ccccc1

- C-H: NC(O)(Cl)COc1cc[c]cc1 + hydrogen atom ([H]); 4.934
- C-H: NC(O)(Cl)COc1[c]cccc1 + hydrogen atom ([H]); 4.890
- C-H: NC(O)(Cl)COc1c[c]ccc1 + hydrogen atom ([H]); 4.884
- O-H: NC([O])(Cl)COc1ccccc1 + hydrogen atom ([H]); 4.633
- N-H: [NH]C(O)(Cl)COc1ccccc1 + hydrogen atom ([H]); 4.475
- C-O: NC(O)(Cl)C[O] + phenyl radical ([c]1ccccc1); 4.381
- C-H: NC(O)(Cl)[CH]Oc1ccccc1 + hydrogen atom ([H]); 4.182
- C-O: N[C](Cl)COc1ccccc1 + hydroxyl radical ([OH]); 4.166
- C-N: amino radical ([NH2]) + O[C](Cl)COc1ccccc1; 3.937
- C-C: N[C](O)Cl + [CH2]Oc1ccccc1; 3.662
- C-Cl: N[C](O)COc1ccccc1 + chlorine atom ([Cl]); 3.590

NC(O)(Cl)C[SiH3]

- O-H: NC([O])(Cl)C[SiH3] + hydrogen atom ([H]); 4.625
- N-H: [NH]C(O)(Cl)C[SiH3] + hydrogen atom ([H]); 4.442
- C-H: NC(O)(Cl)[CH][SiH3] + hydrogen atom ([H]); 4.288
- C-O: N[C](Cl)C[SiH3] + hydroxyl radical ([OH]); 4.156
- Si-H: NC(O)(Cl)C[SiH2] + hydrogen atom ([H]); 4.024
- C-N: amino radical ([NH2]) + O[C](Cl)C[SiH3]; 3.832
- C-C: N[C](O)Cl + [CH2][SiH3]; 3.656
- C-Cl: N[C](O)C[SiH3] + chlorine atom ([Cl]); 3.618

NC(O)(F)CCO

- C-F: N[C](O)CCO + fluorine atom ([F]); 5.243
- O-H: NC([O])(F)CCO + hydrogen atom ([H]); 4.792
- N-H: [NH]C(O)(F)CCO + hydrogen atom ([H]); 4.608
- O-H: NC(O)(F)CC[O] + hydrogen atom ([H]); 4.599
- C-O: N[C](F)CCO + hydroxyl radical ([OH]); 4.567
- C-H: NC(O)(F)[CH]CO + hydrogen atom ([H]); 4.448
- C-O: [CH2]CC(N)(O)F + hydroxyl radical ([OH]); 4.184
- C-N: amino radical ([NH2]) + OCC[C](O)F; 4.183
- C-H: NC(O)(F)C[CH]O + hydrogen atom ([H]); 4.171
- C-C: N[C](O)F + [CH2]CO; 4.137
- C-C: [CH2]C(N)(O)F + [CH2]O; 3.980

NC(O)(S)CC(F)(F)F

- C-F: NC(O)(S)C[C](F)F + fluorine atom ([F]); 5.441
- C-H: NC(O)(S)[CH]C(F)(F)F + hydrogen atom ([H]); 4.380
- N-H: [NH]C(O)(S)CC(F)(F)F + hydrogen atom ([H]); 4.339
- C-C: [CH2]C(N)(O)S + F[C](F)F; 4.199
- C-O: N[C](S)CC(F)(F)F + hydroxyl radical ([OH]); 3.796
- S-H: NC(O)([S])CC(F)(F)F + hydrogen atom ([H]); 3.772
- C-N: amino radical ([NH2]) + O[C](S)CC(F)(F)F; 3.566
- C-C: N[C](O)S + [CH2]C(F)(F)F; 3.564
- C-S: N[C](O)CC(F)(F)F + sulfanyl radical ([SH]); 2.910